Geometry, computed (isolated molecules, Å, at the energy minimum):

15
C4H8FNO
N 0.1789 -0.5338 -0.8731
H 1.2721 -0.4419 0.9301
C 1.2992 -0.0404 -0.0850
H -2.6498 1.1551 1.9129
H 2.6295 -0.0514 -1.7771
H 1.2717 1.0481 -0.0035
H -3.0972 -0.3673 1.1180
C -2.6053 0.5957 0.9857
F 3.6639 -0.0208 -0.0497
O -1.2232 0.4208 0.6871
C -0.9775 -0.2767 -0.4447
H -1.8570 -0.6158 -0.9858
H 2.6278 -1.5577 -0.8366
H -3.1029 1.1586 0.1968
C 2.5698 -0.4724 -0.7750
SMILES: CO/C=N\CCF

13
C4H6F2O
C 0.2745 0.9233 -0.4534
F 0.4398 -2.6238 0.5727
H 0.9787 -0.1777 1.2621
H -1.3059 2.4540 -0.2078
F -0.3962 -1.7502 -1.2503
C -0.1459 -1.5055 0.0700
H 1.7404 -0.6414 -0.2631
H -0.0062 0.7442 -1.4944
O -1.4217 1.0664 1.2361
C 0.8009 -0.3430 0.2007
C -0.9103 1.5282 0.2443
H -1.1001 -1.3654 0.5705
H 1.0518 1.6910 -0.4875
SMILES: O=CCCC(F)F

12
C3H4FN3S
H 1.4452 0.4399 -1.5998
C -0.0757 1.2670 -0.5324
C -0.3979 0.0579 0.2948
S -1.0290 -1.3635 2.1402
F -0.5477 -3.3464 0.4405
H -0.2384 2.1506 0.0795
C -0.5697 -2.0503 0.6391
N -0.2547 -1.1918 -0.2655
H -0.7719 1.3070 -1.3700
N -0.7901 0.1640 1.5430
N 1.2799 1.2820 -1.0635
H 1.9500 1.2836 -0.3058
SMILES: NCc1nsc(F)n1